**Computed bond dissociation enthalpies of O=C(COC(F)(F)F)C(O)S (isolated molecules, 298.15 K, ±0.5 kcal/mol)**

bond: radicals formed | bond dissociation enthalpy (kcal/mol)
- C-C: O=[C]C(O)S + [CH2]OC(F)(F)F | 84.2
- C-O: [CH2]C(=O)C(O)S + [O]C(F)(F)F | 88.1
- C-O: [O]CC(=O)C(O)S + F[C](F)F | 103.0
- C-F: O=C(CO[C](F)F)C(O)S + fluorine atom, [F] | 127.8
- C-C: O=[C]COC(F)(F)F + O[CH]S | 78.8
- C-O: O=C([CH]S)COC(F)(F)F + hydroxyl radical, [OH] | 77.2
- C-S: O=C([CH]O)COC(F)(F)F + sulfanyl radical, [SH] | 54.7
- C-H: O=C([CH]OC(F)(F)F)C(O)S + hydrogen atom, [H] | 89.7
- C-H: O=C(COC(F)(F)F)[C](O)S + hydrogen atom, [H] | 82.2
- O-H: [O]C(S)C(=O)COC(F)(F)F + hydrogen atom, [H] | 108.7
- S-H: O=C(COC(F)(F)F)C(O)[S] + hydrogen atom, [H] | 88.1